Conformers of N#C/C(CCC(=O)O)=N/O, calculated (gas phase, atoms numbered as in the SMILES, hydrogens last, ±0.004 eV)

{"conformer": "1", "shape": "C2-C3-C4-C5 15°; C3-C4-C5-C6 66°; C4-C5-C6-O7 2°; C5-C6-O8-H15 179°; C3-N9-O10-H16 178°", "delta_e_ev": 0.000}
{"conformer": "2", "shape": "C2-C3-C4-C5 -96°; C3-C4-C5-C6 180°; C4-C5-C6-O7 -2°; C5-C6-O8-H15 180°; C3-N9-O10-H16 178°", "delta_e_ev": 0.018}
{"conformer": "3", "shape": "C2-C3-C4-C5 -113°; C3-C4-C5-C6 65°; C4-C5-C6-O7 0°; C5-C6-O8-H15 180°; C3-N9-O10-H16 179°", "delta_e_ev": 0.036}
{"conformer": "4", "shape": "C2-C3-C4-C5 -106°; C3-C4-C5-C6 60°; C4-C5-C6-O7 -147°; C5-C6-O8-H15 -179°; C3-N9-O10-H16 179°", "delta_e_ev": 0.076}
{"conformer": "5", "shape": "C2-C3-C4-C5 -95°; C3-C4-C5-C6 -179°; C4-C5-C6-O7 134°; C5-C6-O8-H15 -178°; C3-N9-O10-H16 178°", "delta_e_ev": 0.078}

16
N#C/C(CCC(=O)O)=N/O conformer 1, 0.000 eV
N -1.71 1.34 -1.85
C -1.21 1.29 -0.81
C -0.59 1.10 0.48
C -0.18 -0.28 0.91
C -0.15 -1.30 -0.21
C 0.92 -0.98 -1.22
O 1.69 -0.06 -1.14
O 0.93 -1.87 -2.23
N -0.47 2.17 1.17
O 0.11 1.88 2.40
H 0.80 -0.20 1.38
H -0.88 -0.60 1.69
H -1.10 -1.36 -0.74
H 0.05 -2.29 0.19
H 1.63 -1.59 -2.84
H 0.17 2.75 2.81

16
N#C/C(CCC(=O)O)=N/O conformer 2, 0.018 eV
N 1.26 3.53 -0.39
C 1.37 2.39 -0.24
C 1.39 0.96 -0.10
C 0.28 0.15 -0.70
C -0.78 -0.16 0.34
C -1.91 -0.97 -0.25
O -1.99 -1.31 -1.40
O -2.83 -1.28 0.68
N 2.37 0.51 0.59
O 2.30 -0.87 0.71
H -0.15 0.70 -1.53
H 0.70 -0.78 -1.09
H -1.21 0.75 0.76
H -0.36 -0.72 1.18
H -3.51 -1.79 0.23
H 3.09 -1.09 1.21

16
N#C/C(CCC(=O)O)=N/O conformer 3, 0.036 eV
N 2.85 0.64 -1.91
C 1.98 0.05 -1.43
C 0.85 -0.67 -0.91
C -0.53 -0.06 -0.97
C -1.09 0.29 0.41
C -0.28 1.37 1.09
O 0.69 1.91 0.63
O -0.78 1.66 2.30
N 1.13 -1.84 -0.46
O -0.02 -2.49 -0.02
H -0.48 0.83 -1.59
H -1.19 -0.78 -1.44
H -2.11 0.65 0.31
H -1.12 -0.58 1.06
H -0.22 2.35 2.67
H 0.32 -3.34 0.26

16
N#C/C(CCC(=O)O)=N/O conformer 4, 0.076 eV
N 0.41 -3.20 0.48
C 0.35 -2.08 0.76
C 0.20 -0.69 1.08
C -0.93 0.10 0.49
C -0.47 1.05 -0.62
C 0.18 0.37 -1.80
O 1.07 0.83 -2.46
O -0.36 -0.84 -2.04
N 1.10 -0.23 1.88
O 0.88 1.11 2.14
H -1.68 -0.59 0.10
H -1.38 0.69 1.28
H -1.34 1.58 -1.01
H 0.23 1.79 -0.24
H 0.12 -1.21 -2.80
H 1.60 1.33 2.75